# Enthalpies of isomers, computed (isolated molecules, 298.15 K)

## C11H10O (±0.9 kJ/mol)

isomer	ΔH relative to the lowest isomer listed (kJ/mol)
C#Cc1cccc(/C=C/OC)c1	0
C#Cc1cccc(/C=C\OC)c1	3

## C9H14SSi (±0.9 kJ/mol)

isomer	ΔH relative to the lowest isomer listed (kJ/mol)
C[Si](C)(C)/C=C/c1cccs1	0
C[Si](C)(C)/C=C\c1cccs1	16

## C11H13BrN2O2 (±3 kJ/mol)

isomer	ΔH relative to the lowest isomer listed (kJ/mol)
NC(=O)[C@H](CBr)C(=O)NCc1ccccc1	0
Nc1cc(Br)cc2c1CCC[C@H]([N+](=O)[O-])C2	319
CC#CON(COCC)c1cccnc1Br	568

## C11H19N3O3S (±1.2 kJ/mol)

isomer	ΔH relative to the lowest isomer listed (kJ/mol)
COC(=O)[C@]1(C(=O)N[C@@H]2C[C@H]2SC)CCNCN1	0
COC(=O)[C@]1(C(=O)N[C@@H]2C[C@@H]2SC)CCNCN1	1
COC(=O)[C@]1(C(=O)N[C@H]2C[C@H]2SC)CCNCN1	5
COC(=O)[C@]1(C(=O)N[C@H]2C[C@@H]2SC)CCNCN1	9